Computed geometry (gas phase, Å, at the energy minimum)

**O=[N+]([O-])c1c[nH]cn1, C3H3N3O2**

Rotational constants (GHz): 5.533, 1.720, 1.312

11
O=[N+]([O-])c1c[nH]cn1 C3H3N3O2
O 0.060 2.225 1.826
N -0.412 1.121 1.639
O -1.182 0.533 2.394
C -0.050 0.416 0.434
C -0.492 -0.832 0.098
N 0.110 -1.075 -1.103
C 0.865 0.018 -1.416
N 0.787 0.945 -0.495
H -1.148 -1.521 0.594
H 0.014 -1.909 -1.652
H 1.446 0.079 -2.319

**O=C(N[C@@H]1CC[C@@H]2N[C@@H]21)[C@@]12CC[C@@H]1C[C@@H]1CCC[C@@H]1C2, C17H26N2O**

Rotational constants (GHz): 0.663, 0.188, 0.163

46
O=C(N[C@@H]1CC[C@@H]2N[C@@H]21)[C@@]12CC[C@@H]1C[C@@H]1CCC[C@@H]1C2 C17H26N2O
O 0.822 1.565 -0.989
C 0.407 1.122 0.072
N 1.201 1.010 1.169
C 2.628 1.227 1.105
C 3.431 -0.035 0.722
C 4.786 0.105 1.429
C 4.470 0.932 2.652
N 3.258 0.468 3.364
C 3.189 1.628 2.445
C -1.015 0.619 0.253
C -1.754 1.165 1.509
C -2.554 2.126 0.599
C -2.028 1.378 -0.647
C -3.001 0.420 -1.308
C -2.241 -0.564 -2.190
C -3.082 -1.731 -2.719
C -2.058 -2.834 -2.968
C -1.166 -2.740 -1.731
C -1.038 -1.232 -1.450
C -1.034 -0.899 0.038
H 0.858 0.500 1.966
H 2.796 2.021 0.378
H 3.517 -0.140 -0.357
H 2.903 -0.904 1.109
H 5.227 -0.860 1.675
H 5.497 0.654 0.810
H 5.262 1.377 3.237
H 3.292 0.811 4.317
H 2.984 2.607 2.853
H -2.375 0.401 1.974
H -1.139 1.632 2.276
H -2.195 3.152 0.656
H -3.635 2.124 0.732
H -1.542 2.000 -1.398
H -3.739 0.972 -1.895
H -3.560 -0.127 -0.542
H -1.842 -0.009 -3.043
H -3.664 -1.465 -3.600
H -3.784 -2.057 -1.945
H -2.504 -3.819 -3.101
H -1.479 -2.605 -3.866
H -1.668 -3.228 -0.890
H -0.198 -3.224 -1.857
H -0.110 -0.854 -1.882
H -1.937 -1.310 0.501
H -0.185 -1.379 0.534

**O=C(N[C@@H]1CC[C@@H]2N[C@@H]21)[C@]12CC[C@@H]1C[C@@H]1CCC[C@H]1C2, C17H26N2O**

Rotational constants (GHz): 0.508, 0.256, 0.198

46
O=C(N[C@@H]1CC[C@@H]2N[C@@H]21)[C@]12CC[C@@H]1C[C@@H]1CCC[C@H]1C2 C17H26N2O
O -0.024 1.980 -0.817
C 0.329 1.307 0.141
N -0.456 1.195 1.246
C -1.808 1.709 1.255
C -2.365 1.799 2.684
C -3.887 1.652 2.540
C -4.051 0.791 1.310
N -3.137 -0.372 1.307
C -2.805 0.837 0.524
C 1.684 0.605 0.254
C 2.682 1.661 0.824
C 2.961 2.094 -0.646
C 2.510 0.673 -1.041
C 1.841 0.080 -2.265
C 1.561 -1.370 -1.856
C 0.707 -2.230 -2.782
C 0.284 -3.437 -1.909
C 0.592 -3.030 -0.447
C 0.818 -1.523 -0.514
C 1.519 -0.854 0.672
H -0.231 0.492 1.928
H -1.788 2.687 0.774
H -1.978 0.963 3.265
H -2.070 2.721 3.179
H -4.356 2.620 2.359
H -4.344 1.214 3.427
H -5.017 0.686 0.837
H -3.506 -1.074 0.677
H -2.784 0.783 -0.554
H 2.284 2.401 1.514
H 3.551 1.173 1.267
H 2.260 2.857 -0.971
H 3.979 2.382 -0.898
H 3.382 0.041 -0.830
H 2.488 0.110 -3.144
H 0.916 0.605 -2.499
H 2.531 -1.871 -1.729
H 1.235 -2.529 -3.686
H -0.169 -1.656 -3.090
H -0.774 -3.662 -2.041
H 0.834 -4.335 -2.186
H -0.204 -3.307 0.244
H 1.508 -3.514 -0.102
H -0.163 -1.042 -0.637
H 0.957 -1.015 1.596
H 2.507 -1.297 0.822

**O=C(N[C@@H]1CC[C@@H]2N[C@@H]21)[C@]12CC[C@H]1C[C@@H]1CCC[C@H]1C2, C17H26N2O**

Rotational constants (GHz): 0.665, 0.190, 0.166

46
O=C(N[C@@H]1CC[C@@H]2N[C@@H]21)[C@]12CC[C@H]1C[C@@H]1CCC[C@H]1C2 C17H26N2O
O -0.694 1.492 0.917
C -0.847 0.797 -0.078
N -0.876 1.313 -1.336
C -0.489 2.682 -1.599
C -1.051 3.183 -2.940
C -0.061 4.249 -3.428
C 1.260 3.812 -2.841
N 1.507 2.364 -3.016
C 1.004 2.883 -1.726
C -0.997 -0.701 0.007
C -1.968 -1.425 -0.961
C -2.406 -2.309 0.229
C -1.884 -1.208 1.180
C -1.235 -1.546 2.514
C 0.124 -2.194 2.329
C 1.000 -2.331 3.571
C 2.438 -2.476 3.019
C 2.368 -2.046 1.533
C 1.004 -1.376 1.388
C 0.405 -1.344 -0.003
H -0.823 0.668 -2.107
H -0.852 3.281 -0.765
H -2.066 3.558 -2.838
H -1.066 2.353 -3.645
H -0.035 4.323 -4.515
H -0.317 5.231 -3.027
H 2.110 4.479 -2.838
H 2.501 2.191 -2.931
H 1.633 2.825 -0.850
H -1.530 -1.916 -1.831
H -2.776 -0.768 -1.281
H -1.809 -3.217 0.293
H -3.460 -2.572 0.298
H -2.679 -0.476 1.335
H -1.099 -0.618 3.075
H -1.905 -2.185 3.097
H 0.003 -3.188 1.876
H 0.708 -3.164 4.210
H 0.913 -1.418 4.164
H 2.793 -3.502 3.108
H 3.133 -1.852 3.579
H 2.405 -2.924 0.884
H 3.192 -1.394 1.244
H 1.052 -0.354 1.783
H 1.045 -0.811 -0.713
H 0.325 -2.374 -0.367

**O=CN1C[C@@H](C(=O)O)CC1=O, C6H7NO4**

Rotational constants (GHz): 1.944, 0.732, 0.563

18
O=CN1C[C@@H](C(=O)O)CC1=O C6H7NO4
O 2.813 1.803 -0.751
C 1.914 1.404 -1.451
N 0.859 0.667 -0.955
C 0.738 0.327 0.452
C -0.347 -0.769 0.435
C -1.129 -0.775 1.721
O -2.258 -0.388 1.859
O -0.383 -1.250 2.736
C -1.187 -0.451 -0.794
C -0.224 0.245 -1.730
O -0.340 0.431 -2.914
H 1.838 1.574 -2.529
H 1.690 -0.016 0.846
H 0.422 1.200 1.027
H 0.143 -1.737 0.330
H -0.928 -1.196 3.531
H -1.987 0.247 -0.539
H -1.634 -1.316 -1.274